Calculated tautomers (isolated molecules, 298.15 K, from a machine-learned potential, ±0.5 kcal/mol):

| tautomer A | tautomer B | ΔH (A to B) (kcal/mol) | ΔG (A to B) (kcal/mol) |
| --- | --- | --- | --- |
| CC(=O)C(O)C(=O)OCC#N | CC(O)C(=O)C(=O)OCC#N | 7.1 | 7.1 |
| CC(=O)C(O)C(=O)OCC#N | CC(O)=C(O)C(=O)OCC#N | 1.1 | 1.2 |
| CC(=O)C(O)C(=O)OCC#N | C=C(O)C(O)C(=O)OCC#N | 12.5 | 13.1 |
| CC(=O)C(O)C(=O)OCC#N | CC(=O)C(=O)C(O)OCC#N | 16.4 | 16.3 |